**Reaction enthalpies from bond strengths, computed (isolated molecules, 298.15 K, bond dissociation enthalpies in kJ/mol, machine-learned potential, ±2 kJ/mol)**

NC(=O)CN=CCc1ccccc1 + ClCl → NC(=O)Cl + ClCN=CCc1ccccc1; broken C-C in NC(=O)CN=CCc1ccccc1 324.2, Cl-Cl in ClCl 242.0; formed C-Cl in NC(=O)Cl 353.2, C-Cl in ClCN=CCc1ccccc1 301.5; ΔH 566.2 - 654.7 = -88.5 kJ/mol

NCC=NCc1ccccc1 + [H][H] → CC=NCc1ccccc1 + N; broken C-N in NCC=NCc1ccccc1 314.7, H-H in [H][H] 435.4; formed C-H in CC=NCc1ccccc1 381.5, N-H in N 448.6; ΔH 750.1 - 830.1 = -80.0 kJ/mol